Isomers, computed (gas phase, 298.15 K)

**C8H14OSi (±0.8 kJ/mol)**

| isomer | enthalpy above the lowest of these (kJ/mol) |
| --- | --- |
| COC/C=C/C=C/C=C/[SiH3] | 0 |
| COC/C=C/C=C\C=C\[SiH3] | 6 |
| COC/C=C/C=C/C=C\[SiH3] | 7 |
| COC/C=C/C=C\C=C/[SiH3] | 13 |

**C6H8O (±0.7 kJ/mol)**

| isomer | enthalpy above the lowest of these (kJ/mol) |
| --- | --- |
| C#C[C@@H]1C[C@@H]1OC | 4 |
| C#C[C@@H]1C[C@H]1OC | 0 |

**C10H12N2O4 (±3 kJ/mol)**

| isomer | enthalpy above the lowest of these (kJ/mol) |
| --- | --- |
| COC(=O)[C@@H](CO)COc1cc[nH]c1C#N | 220 |
| COC(=O)c1cc(/C(=N\O)OC)cnc1C | 298 |
| COC(=O)c1cc(N)cc(CNC(=O)O)c1 | 0 |

**C7H10N2O3 (±0.9 kJ/mol)**

| isomer | enthalpy above the lowest of these (kJ/mol) |
| --- | --- |
| CC(=O)N/N=C\C=C/OC(C)=O | 10 |
| CC(=O)N/N=C\C=C\OC(C)=O | 9 |
| CC(=O)N/N=C/C=C/OC(C)=O | 0 |
| CC(=O)N/N=C/C=C\OC(C)=O | 0 |

**C13H16N2O2 (±3 kJ/mol)**

| isomer | enthalpy above the lowest of these (kJ/mol) |
| --- | --- |
| O/N=C/c1ccccc1CN[C@@]12CCC[C@@H]1O2 | 224 |
| N#COC[C@@H](CO)c1ccc2c(c1)CCCN2 | 76 |
| O=C(Nc1ccccn1)[C@@]12CC[C@@H]1CCCO2 | 0 |

**C9H14ClNO (±0.9 kJ/mol)**

| isomer | enthalpy above the lowest of these (kJ/mol) |
| --- | --- |
| C=C[C@@H](CC(C)=O)N/C=C\CCl | 0 |
| C=C[C@@H](CC(C)=O)N/C=C/CCl | 3 |

**C12H22N2O3 (±1.1 kJ/mol)**

| isomer | enthalpy above the lowest of these (kJ/mol) |
| --- | --- |
| C=C[C@@H](C(C)=O)N(C)[C@@H](NC[C@H]1O[C@@H]1C)OC | 0 |
| C=C[C@@H](C(C)=O)N(C)[C@@H](NC[C@@H]1O[C@H]1C)OC | 4 |
| C=C[C@@H](C(C)=O)N(C)[C@H](NC[C@@H]1O[C@@H]1C)OC | 1 |
| C=C[C@@H](C(C)=O)N(C)[C@@H](NC[C@@H]1O[C@@H]1C)OC | 5 |

**C4H4N2O2S (±1.7 kJ/mol)**

| isomer | enthalpy above the lowest of these (kJ/mol) |
| --- | --- |
| Cc1csc([N+](=O)[O-])n1 | 282 |
| COC(=O)c1nncs1 | 77 |
| O=C(O)c1cc(S)[nH]n1 | 0 |